**Computed effects of one substituent (gas phase, 298.15 K, machine-learned potential, ±0.5 kcal/mol)**

**Bond dissociation enthalpy**

substituent: molecule | product | bond dissociation enthalpy (kcal/mol)
dimethylamino: COc1ccc2nc(N(C)C)[nH]c2c1 | COc1[c]cc2nc(N(C)C)[nH]c2c1 + [H] | 112.7
amino: COc1ccc2nc(N)[nH]c2c1 | COc1[c]cc2nc(N)[nH]c2c1 + [H] | 112.7
hydroxy: COc1ccc2nc(O)[nH]c2c1 | COc1[c]cc2nc(O)[nH]c2c1 + [H] | 112.9
cyclopropyl: COc1ccc2nc(C3CC3)[nH]c2c1 | COc1[c]cc2nc(C3CC3)[nH]c2c1 + [H] | 112.9
aminomethyl: COc1ccc2nc(CN)[nH]c2c1 | COc1[c]cc2nc(CN)[nH]c2c1 + [H] | 113.0
fluoro: COc1ccc2nc(F)[nH]c2c1 | COc1[c]cc2nc(F)[nH]c2c1 + [H] | 113.0
methylthio: COc1ccc2nc(SC)[nH]c2c1 | COc1[c]cc2nc(SC)[nH]c2c1 + [H] | 113.0
benzyl: COc1ccc2nc(Cc3ccccc3)[nH]c2c1 | COc1[c]cc2nc(Cc3ccccc3)[nH]c2c1 + [H] | 113.0
acetoxy: COc1ccc2nc(OC(C)=O)[nH]c2c1 | COc1[c]cc2nc(OC(C)=O)[nH]c2c1 + [H] | 113.1
bromo: COc1ccc2nc(Br)[nH]c2c1 | COc1[c]cc2nc(Br)[nH]c2c1 + [H] | 113.2
methoxycarbonyl: COC(=O)c1nc2ccc(OC)cc2[nH]1 | COC(=O)c1nc2c[c]c(OC)cc2[nH]1 + [H] | 113.5
formyl: COc1ccc2nc(C=O)[nH]c2c1 | COc1[c]cc2nc(C=O)[nH]c2c1 + [H] | 113.6

substituent: molecule | product | bond dissociation enthalpy (kcal/mol)
tert-butyl: CC(C)(C)c1ccc(P(=O)(O)O)cc1 | CC(C)(C)c1c[c]c(P(=O)(O)O)cc1 + [H] | 112.9
amino: Nc1ccc(P(=O)(O)O)cc1 | Nc1c[c]c(P(=O)(O)O)cc1 + [H] | 113.1
hydroxymethyl: O=P(O)(O)c1ccc(CO)cc1 | O=P(O)(O)c1[c]cc(CO)cc1 + [H] | 113.1
H: O=P(O)(O)c1ccccc1 | O=P(O)(O)c1[c]cccc1 + [H] | 113.2
mercapto: O=P(O)(O)c1ccc(S)cc1 | O=P(O)(O)c1[c]cc(S)cc1 + [H] | 113.3
acetamido: CC(=O)Nc1ccc(P(=O)(O)O)cc1 | CC(=O)Nc1c[c]c(P(=O)(O)O)cc1 + [H] | 113.4
trifluoromethyl: O=P(O)(O)c1ccc(C(F)(F)F)cc1 | O=P(O)(O)c1[c]cc(C(F)(F)F)cc1 + [H] | 113.9
bromo: O=P(O)(O)c1ccc(Br)cc1 | O=P(O)(O)c1[c]cc(Br)cc1 + [H] | 114.5

**Hydrogenation of the C=O bond with [H][H]**

substituent: molecule | product | reaction enthalpy (kcal/mol)
nitro: O=C(CCO)C[N+](=O)[O-] | O=[N+]([O-])CC(O)CCO | -19.1
cyano: N#CCC(=O)CCO | N#CCC(O)CCO | -17.6
carbamoyl: NC(=O)CC(=O)CCO | NC(=O)CC(O)CCO | -16.5
propynyl: CC#CCC(=O)CCO | CC#CCC(O)CCO | -16.0
hydroxymethyl: O=C(CCO)CCO | OCCC(O)CCO | -15.4
4-methoxyphenyl: COc1ccc(CC(=O)CCO)cc1 | COc1ccc(CC(O)CCO)cc1 | -15.0
fluoromethyl: O=C(CCO)CCF | OCCC(O)CCF | -14.9
aminomethyl: NCCC(=O)CCO | NCCC(O)CCO | -14.5
2-furyl: O=C(CCO)Cc1ccco1 | OCCC(O)Cc1ccco1 | -14.2
4-chlorophenyl: O=C(CCO)Cc1ccc(Cl)cc1 | OCCC(O)Cc1ccc(Cl)cc1 | -14.1
carboxymethyl: O=C(O)CCC(=O)CCO | O=C(O)CCC(O)CCO | -13.6
silyl: O=C(C[SiH3])CCO | OCCC(O)C[SiH3] | -10.8